Bond lengths and angles, calculated (isolated molecules, atoms numbered as in the SMILES, hydrogens last)

COC(=O)[C@@H]1CCCC[C@@H](OC(=O)[C@@H]2C[C@H](C)S[C@H]2NC(C)=O)C1

{"bond": "C1-O2", "length_angstrom": 1.432}
{"bond": "O2-C3", "length_angstrom": 1.343}
{"bond": "C3=O4", "length_angstrom": 1.205}
{"bond": "C3-C5", "length_angstrom": 1.518}
{"bond": "C5-C6", "length_angstrom": 1.533}
{"bond": "C6-C7", "length_angstrom": 1.530}
{"bond": "C7-C8", "length_angstrom": 1.531}
{"bond": "C8-C9", "length_angstrom": 1.526}
{"bond": "C9-C10", "length_angstrom": 1.514}
{"bond": "C10-O11", "length_angstrom": 1.450}
{"bond": "O11-C12", "length_angstrom": 1.335}
{"bond": "C12=O13", "length_angstrom": 1.208}
{"bond": "C12-C14", "length_angstrom": 1.517}
{"bond": "C14-C15", "length_angstrom": 1.525}
{"bond": "C15-C16", "length_angstrom": 1.540}
{"bond": "C16-C17", "length_angstrom": 1.522}
{"bond": "C16-S18", "length_angstrom": 1.841}
{"bond": "S18-C19", "length_angstrom": 1.804}
{"bond": "C19-N20", "length_angstrom": 1.454}
{"bond": "N20-C21", "length_angstrom": 1.360}
{"bond": "C21-C22", "length_angstrom": 1.508}
{"bond": "C21=O23", "length_angstrom": 1.219}
{"bond": "C10-C24", "length_angstrom": 1.526}
{"bond": "C24-C5", "length_angstrom": 1.535}
{"bond": "C19-C14", "length_angstrom": 1.530}

{"angle": "C1-O2-C3", "value_degrees": 114.3}
{"angle": "O2-C3-O4", "value_degrees": 123.3}
{"angle": "O2-C3-C5", "value_degrees": 110.9}
{"angle": "O4-C3-C5", "value_degrees": 125.8}
{"angle": "C3-C5-C6", "value_degrees": 110.6}
{"angle": "C3-C5-C24", "value_degrees": 108.4}
{"angle": "C6-C5-C24", "value_degrees": 114.8}
{"angle": "C5-C6-C7", "value_degrees": 115.9}
{"angle": "C6-C7-C8", "value_degrees": 113.5}
{"angle": "C7-C8-C9", "value_degrees": 116.5}
{"angle": "C8-C9-C10", "value_degrees": 113.8}
{"angle": "C9-C10-O11", "value_degrees": 105.5}
{"angle": "C9-C10-C24", "value_degrees": 112.8}
{"angle": "O11-C10-C24", "value_degrees": 109.0}

COC(=O)[C@@H]1CCCC[C@@H](S(N)(=O)=O)N1

{"bond": "C1-O2", "length_angstrom": 1.434}
{"bond": "O2-C3", "length_angstrom": 1.348}
{"bond": "C3=O4", "length_angstrom": 1.202}
{"bond": "C3-C5", "length_angstrom": 1.518}
{"bond": "C5-C6", "length_angstrom": 1.525}
{"bond": "C6-C7", "length_angstrom": 1.525}
{"bond": "C7-C8", "length_angstrom": 1.529}
{"bond": "C8-C9", "length_angstrom": 1.531}
{"bond": "C9-C10", "length_angstrom": 1.526}
{"bond": "C10-S11", "length_angstrom": 1.811}
{"bond": "S11-N12", "length_angstrom": 1.652}
{"bond": "S11=O13", "length_angstrom": 1.431}
{"bond": "S11=O14", "length_angstrom": 1.434}
{"bond": "C10-N15", "length_angstrom": 1.433}
{"bond": "N15-C5", "length_angstrom": 1.461}

{"angle": "C1-O2-C3", "value_degrees": 114.0}
{"angle": "O2-C3-O4", "value_degrees": 122.8}
{"angle": "O2-C3-C5", "value_degrees": 112.6}
{"angle": "O4-C3-C5", "value_degrees": 124.5}
{"angle": "C3-C5-C6", "value_degrees": 110.4}
{"angle": "C3-C5-N15", "value_degrees": 111.3}
{"angle": "C6-C5-N15", "value_degrees": 110.5}
{"angle": "C5-C6-C7", "value_degrees": 113.3}
{"angle": "C6-C7-C8", "value_degrees": 116.2}
{"angle": "C7-C8-C9", "value_degrees": 113.2}
{"angle": "C8-C9-C10", "value_degrees": 113.2}
{"angle": "C9-C10-S11", "value_degrees": 108.0}
{"angle": "C9-C10-N15", "value_degrees": 114.1}
{"angle": "S11-C10-N15", "value_degrees": 112.1}